Distorted molecules, computed positions (pm), relaxed positions (pm), forces (nN, ±0.014) and work on the way back, half of force times distance (zJ). Atoms in the order of the SMILES, hydrogens last

C/C=C/C=[N+]=[N-]:

12
positions, relaxed positions, forces, work
C -102.4 156.3 98.8 -105.2 149.8 102.8 -2.510 -4.363 -1.217 15
C 13.0 90.3 19.4 2.0 86.3 20.3 -8.687 1.581 4.691 47
C 16.5 -35.7 -11.8 3.4 -43.5 -13.0 -19.131 -0.528 11.466 120
C 99.0 -88.2 -85.3 106.8 -105.5 -92.8 18.511 -13.603 -15.889 249
N 93.9 -231.6 -138.5 100.5 -232.5 -120.4 -0.106 14.924 4.975 38
N 80.2 -339.3 -148.5 93.6 -343.9 -143.8 -0.680 -8.416 -1.564 11
H -180.7 77.6 135.8 -180.6 76.8 131.7 2.072 1.454 -1.920 3
H -62.9 179.1 192.1 -64.0 193.9 193.7 0.961 2.614 2.601 21
H -165.3 234.3 48.8 -154.7 230.1 48.1 1.808 -0.607 0.663 11
H 84.5 149.4 -11.3 83.0 150.0 -13.7 5.782 5.004 -2.629 0
H -90.8 -112.0 36.0 -76.8 -108.3 20.5 5.499 3.634 -2.539 65
H 195.3 -40.0 -130.5 192.0 -53.5 -133.3 -3.518 -1.692 1.360 15

Sum of the work: 597 zJ. Energy above the relaxed shape: 630 zJ

C[Si](C)(C)CC(=O)/C=C\C1CCC1:

33
positions, relaxed positions, forces, work
C 39.5 145.1 258.5 33.0 149.7 258.6 -3.116 1.674 2.319 14
Si 71.4 248.6 101.5 71.9 252.9 107.9 3.083 1.923 5.976 24
C 247.6 220.9 51.5 246.0 220.7 50.8 -1.675 -0.761 -0.370 2
C 53.3 432.7 153.9 46.8 433.9 146.6 -4.136 -2.064 -5.441 32
C -44.8 206.3 -27.3 -46.6 207.0 -32.9 1.024 1.194 -5.358 14
C -43.1 67.4 -67.1 -36.7 61.1 -66.0 4.894 -9.230 -3.237 43
O 49.1 16.5 -147.2 48.3 19.2 -142.9 -5.874 4.132 4.757 18
C -138.6 -35.5 7.5 -131.4 -28.6 4.5 4.118 6.359 -3.071 41
C -157.0 -160.7 -27.3 -152.9 -157.5 -26.3 1.229 0.917 -0.139 4
C -90.9 -238.3 -130.0 -87.7 -237.2 -133.3 2.759 -0.288 -4.777 12
C -161.4 -364.2 -187.8 -157.2 -366.1 -182.9 2.001 -2.615 3.432 15
C -17.2 -441.9 -187.5 -18.1 -432.1 -192.4 -0.564 10.778 -4.850 65
C 39.5 -328.5 -91.1 33.5 -325.8 -93.1 -7.341 -1.869 1.308 18
H 39.3 37.2 237.2 47.0 43.3 238.6 0.830 0.415 0.705 5
H -69.1 164.4 300.0 -69.8 164.3 292.0 2.718 -0.387 -1.595 5
H 100.4 180.6 349.5 98.9 177.0 341.2 -0.657 -1.528 -2.551 14
H 267.9 280.0 -34.7 272.1 284.9 -33.3 0.672 0.542 -1.237 2
H 254.8 117.0 27.3 257.3 117.3 17.8 0.259 -1.212 -0.957 5
H 322.2 236.1 125.2 317.7 239.3 131.0 0.722 0.878 1.462 4
H 73.2 491.6 60.9 68.5 496.1 59.5 -0.008 -0.242 1.231 -1
H -55.8 446.5 174.1 -55.7 454.0 177.5 1.370 0.301 0.298 2
H 113.0 464.6 231.2 112.9 465.6 227.3 2.028 0.930 2.786 -5
H -142.0 233.8 -1.5 -148.1 234.7 -4.2 -2.688 1.164 0.789 8
H -10.4 264.8 -119.5 -16.4 264.8 -120.3 -0.871 -0.822 1.849 2
H -180.8 15.5 90.6 -187.8 15.6 85.8 -1.413 -0.369 1.174 2
H -222.4 -202.6 39.3 -224.8 -211.3 34.9 -2.634 -3.100 2.058 12
H -58.9 -169.4 -216.5 -58.2 -173.9 -216.6 -0.681 -1.640 2.139 3
H -227.2 -360.1 -274.6 -217.9 -359.5 -273.0 0.778 0.180 -0.199 4
H -217.5 -414.0 -106.1 -216.3 -411.0 -103.0 -0.127 0.627 -0.492 0
H -5.4 -537.2 -161.1 -9.3 -536.8 -164.2 0.212 -5.957 1.541 -4
H 24.8 -418.1 -291.6 25.7 -417.9 -291.1 -0.438 -1.304 2.255 0
H 22.9 -358.3 14.9 23.7 -360.2 9.9 0.526 0.073 -0.942 2
H 132.8 -286.1 -101.8 132.1 -282.9 -107.9 2.999 1.304 -0.862 4

Sum of the work: 366 zJ. Energy above the relaxed shape: 373 zJ